Calculated reaction energies (isolated molecules, 298.15 K, ±0.02 to 0.04 eV)

reaction                                                                                                              type                                              reaction enthalpy (eV)
N#CC(O)(Cl)CCO + methane (C) -> 1-propanol (CCCO) + N#CC(O)Cl                                                         exchange of groups with methane                   0.481
N#CC(O)(Cl)CCO -> N#CC(O)=CCO + hydrogen chloride (Cl)                                                                loss of hydrogen chloride                         0.453
N#CC(O)(Cl)CCO -> C=CC(O)(Cl)C#N + water (O)                                                                          loss of water                                     0.578
N#CC(O)(Cl)CCO -> N#CC(Cl)=CCO + water (O)                                                                            loss of water                                     0.591
N#CC(O)(Cl)CCO + methane (C) -> CCC(O)(Cl)C#N + methanol (CO)                                                         exchange of groups with methane                   0.299
N#CC(O)(Cl)CCO -> N#CC(O)(Cl)CC=O + hydrogen ([H][H])                                                                 loss of hydrogen from the alcohol                 0.890
N#CC(O)(Cl)CCO + water (O) -> N#CC(O)(O)CCO + hydrogen chloride (Cl)                                                  exchange of chlorine for hydroxyl                 -0.144
N#CC(O)(Cl)CCO + chlorine (ClCl) -> N#CC(O)(Cl)CC(O)Cl + hydrogen chloride (Cl)                                       chlorination of a saturated carbon                -1.368
N#CC(O)(F)CN + chlorine (ClCl) -> N#CC(O)(F)C(N)Cl + hydrogen chloride (Cl)                                           chlorination of a saturated carbon                -1.181
N#CC(O)(F)CN -> N#CC(F)=CN + water (O)                                                                                loss of water                                     0.550
N#CC(O)(F)CN + methane (C) -> hydrogen cyanide (C#N) + CC(O)(F)CN                                                     exchange of groups with methane                   -0.107
N#CC(O)(F)CN + methane (C) -> CC(O)(F)C#N + methylamine (CN)                                                          exchange of groups with methane                   0.301
N#CC(O)(F)CN + water (O) -> NCC(O)(F)C(N)=O                                                                           addition of water to the C≡N bond                 -1.162
N#CC(O)(F)Cc1ccccc1 + nitric acid (O[N+](=O)[O-]) -> N#CC(O)(F)Cc1cccc([N+](=O)[O-])c1 + water (O)                    nitration of the aromatic ring with nitric acid   -1.292
N#CC(O)(F)Cc1ccccc1 + water (O) -> NC(=O)C(O)(F)Cc1ccccc1                                                             addition of water to the C≡N bond                 -1.131
N#CC(O)(F)Cc1ccccc1 -> N#CC(F)=Cc1ccccc1 + water (O)                                                                  loss of water                                     0.635
N#CC(O)(F)Cc1ccccc1 + nitric acid (O[N+](=O)[O-]) -> N#CC(O)(F)Cc1ccc([N+](=O)[O-])cc1 + water (O)                    nitration of the aromatic ring with nitric acid   -1.289
N#CC(O)(F)Cc1ccccc1 + methane (C) -> CC(O)(F)C#N + toluene (Cc1ccccc1)                                                exchange of groups with methane                   0.098
N#CC(O)(F)Cc1ccccc1 + methane (C) -> acetonitrile (CC#N) + OC(F)Cc1ccccc1                                             exchange of groups with methane                   -0.183
N#CC(O)(F)Cc1ccccc1 + chlorine (ClCl) -> N#CC(O)(F)Cc1ccc(Cl)cc1 + hydrogen chloride (Cl)                             chlorination of the aromatic ring                 -1.258
N#CC(O)(F)Cc1ccccc1 + chlorine (ClCl) -> N#CC(O)(F)Cc1cccc(Cl)c1 + hydrogen chloride (Cl)                             chlorination of the aromatic ring                 -1.259
N#CC(O)(O)Cc1ccc(C(F)(F)F)cc1 + chlorine (ClCl) -> N#CC(O)(O)C(Cl)c1ccc(C(F)(F)F)cc1 + hydrogen chloride (Cl)         chlorination of a saturated carbon                -1.124
N#CC(O)(O)Cc1ccc(C(F)(F)F)cc1 + chlorine (ClCl) -> N#CC(O)(O)Cc1ccc(C(F)(F)F)cc1Cl + hydrogen chloride (Cl)           chlorination of the aromatic ring                 -1.237
N#CC(O)(O)Cc1ccc(C(F)(F)F)cc1 -> N#CC(O)=Cc1ccc(C(F)(F)F)cc1 + water (O)                                              loss of water                                     0.465
N#CC(O)(O)Cc1ccc(C(F)(F)F)cc1 + chlorine (ClCl) -> N#CC(O)(O)Cc1ccc(C(F)(F)F)c(Cl)c1 + hydrogen chloride (Cl)         chlorination of the aromatic ring                 -1.117
N#CC(O)(O)Cc1ccc(C(F)(F)F)cc1 + methane (C) -> acetonitrile (CC#N) + OC(O)Cc1ccc(C(F)(F)F)cc1                         exchange of groups with methane                   -0.113
N#CC(O)(O)Cc1ccc(C(F)(F)F)cc1 + water (O) -> NC(=O)C(O)(O)Cc1ccc(C(F)(F)F)cc1                                         addition of water to the C≡N bond                 -1.112
N#CC(O)(O)Cc1ccc(C(F)(F)F)cc1 + methane (C) -> Cc1ccc(CC(O)(O)C#N)cc1 + fluoroform (FC(F)F)                           exchange of groups with methane                   0.192
N#CC(O)(O)Cc1ccc(C(F)(F)F)cc1 + nitric acid (O[N+](=O)[O-]) -> N#CC(O)(O)Cc1ccc(C(F)(F)F)cc1[N+](=O)[O-] + water (O)  nitration of the aromatic ring with nitric acid   -1.194
N#CC(O)(S)CC(=O)O + methylamine (CN) -> CNC(=O)CC(O)(S)C#N + water (O)                                                condensation of the acid with methylamine         -0.422
N#CC(O)(S)CC(=O)O + methanol (CO) -> COC(=O)CC(O)(S)C#N + water (O)                                                   esterification with methanol                      -0.254
N#CC(O)(S)CC(=O)O + water (O) -> NC(=O)C(O)(S)CC(=O)O                                                                 addition of water to the C≡N bond                 -1.163
N#CC(O)(S)CC(=O)O + chlorine (ClCl) -> N#CC(O)(S)C(Cl)C(=O)O + hydrogen chloride (Cl)                                 chlorination of a saturated carbon                -0.947
N#CC(O)(S)CC(=O)O + methane (C) -> acetonitrile (CC#N) + O=C(O)CC(O)S                                                 exchange of groups with methane                   -0.166
N#CC(O)(S)CC(=O)O -> CC(O)(S)C#N + carbon dioxide (O=C=O)                                                             loss of carbon dioxide                            -0.354
N#CC(O)(S)CC(=O)O -> N#CC(S)=CC(=O)O + water (O)                                                                      loss of water                                     0.248
N#CC(O)(S)CC(=O)O + methane (C) -> acetic acid (CC(=O)O) + CC(O)(S)C#N                                                exchange of groups with methane                   0.040
N#CC(O)([SiH3])CC1CC1 + methane (C) -> CC(O)([SiH3])C#N + methylcyclopropane (CC1CC1)                                 exchange of groups with methane                   0.192
N#CC(O)([SiH3])CC1CC1 + water (O) -> NC(=O)C(O)([SiH3])CC1CC1                                                         addition of water to the C≡N bond                 -0.963
N#CC(O)([SiH3])CC1CC1 -> N#CC([SiH3])=CC1CC1 + water (O)                                                              loss of water                                     -0.021
N#CC(O)([SiH3])CC1CC1 + chlorine (ClCl) -> N#CC(O)([SiH3])CC1CC1Cl + hydrogen chloride (Cl)                           chlorination of a saturated carbon                -1.173
N#CC(O)([SiH3])CC1CC1 + hydrogen ([H][H]) -> CC(C)CC(O)([SiH3])C#N                                                    opening of the three-membered ring with hydrogen  -1.517
N#CC(O)([SiH3])CC1CC1 + hydrogen ([H][H]) -> CCCCC(O)([SiH3])C#N                                                      opening of the three-membered ring with hydrogen  -1.508
N#CC(O)([SiH3])CC1CC1 + chlorine (ClCl) -> N#CC(O)([SiH3])C(Cl)C1CC1 + hydrogen chloride (Cl)                         chlorination of a saturated carbon                -1.332
N#CC(O)([SiH3])CC1CC1 + methane (C) -> acetonitrile (CC#N) + OC([SiH3])CC1CC1                                         exchange of groups with methane                   0.144
N#CC(O)CC(F)(F)F -> N#CC=CC(F)(F)F + water (O)                                                                        loss of water                                     0.390
N#CC(O)CC(F)(F)F + chlorine (ClCl) -> N#CC(O)C(Cl)C(F)(F)F + hydrogen chloride (Cl)                                   chlorination of a saturated carbon                -1.015
N#CC(O)CC(F)(F)F + methane (C) -> CCC(F)(F)F + N#CCO                                                                  exchange of groups with methane                   0.076
N#CC(O)CC(F)(F)F + water (O) -> NC(=O)C(O)CC(F)(F)F                                                                   addition of water to the C≡N bond                 -1.117
N#CC(O)CC(F)(F)F + methane (C) -> CCC(O)C#N + fluoroform (FC(F)F)                                                     exchange of groups with methane                   0.225
N#CC(O)CC(F)(F)F -> N#CC(=O)CC(F)(F)F + hydrogen ([H][H])                                                             loss of hydrogen from the alcohol                 0.966
N#CC(O)CC(F)(F)F + chlorine (ClCl) -> N#CC(O)(Cl)CC(F)(F)F + hydrogen chloride (Cl)                                   chlorination of a saturated carbon                -1.134
N#CC(O)CC1CCC1 + methane (C) -> ethylcyclobutane (CCC1CCC1) + N#CCO                                                   exchange of groups with methane                   0.318
N#CC(O)CC1CCC1 -> N#CC=CC1CCC1 + water (O)                                                                            loss of water                                     0.207
N#CC(O)CC1CCC1 + hydrogen ([H][H]) -> CCC(C)CC(O)C#N                                                                  opening of the four-membered ring with hydrogen   -1.490
N#CC(O)CC1CCC1 + chlorine (ClCl) -> N#CC(O)CC1CCC1Cl + hydrogen chloride (Cl)                                         chlorination of a saturated carbon                -1.467
N#CC(O)CC1CCC1 + methane (C) -> CC(O)C#N + methylcyclobutane (CC1CCC1)                                                exchange of groups with methane                   0.139
N#CC(O)CC1CCC1 -> N#CC(=O)CC1CCC1 + hydrogen ([H][H])                                                                 loss of hydrogen from the alcohol                 0.814
N#CC(O)CC1CCC1 + hydrogen ([H][H]) -> CCCCCC(O)C#N                                                                    opening of the four-membered ring with hydrogen   -1.461
N#CC(O)CC1CCC1 + chlorine (ClCl) -> N#CC(O)CC1(Cl)CCC1 + hydrogen chloride (Cl)                                       chlorination of a saturated carbon                -1.395